## Calculated proton affinities (isolated molecules, 298.15 K, ±0.6 kcal/mol)

### CC(NC(=O)c1ccccc1)c1ccccc1

| ion formed | atom | proton affinity (kcal/mol) |
| --- | --- | --- |
| CC(NC(=[OH+])c1ccccc1)c1ccccc1 | O | 221.5 |

### NCCC(CBr)C(N)=O

| ion formed | atom | proton affinity (kcal/mol) |
| --- | --- | --- |
| NC(=O)C(CBr)CC[NH3+] | N | 232.4 |